## Calculated conformers of FC(F)(F)OC#C[C@@H]1CC[C@H]2CCC[C@@H]21 (gas phase, atoms numbered as in the SMILES, hydrogens last, machine-learned potential, ±0.1 kcal/mol)

{"conformer": "1", "shape": "F1-C2-O5-C6 61°", "relative_energy_kcal_per_mol": 0.00}
{"conformer": "2", "shape": "F1-C2-O5-C6 180°", "relative_energy_kcal_per_mol": 0.08}
{"conformer": "3", "shape": "F1-C2-O5-C6 -60°", "relative_energy_kcal_per_mol": 0.16}
{"conformer": "4", "shape": "F1-C2-O5-C6 180°", "relative_energy_kcal_per_mol": 0.22}